Electron affinities of radicals, calculated (gas phase, 298.15 K, machine-learned potential, ±0.019 eV)

| radical | anion | electron affinity (eV) |
| --- | --- | --- |
| [N-]=[N+]=NCCC[O] | [N-]=[N+]=NCCC[O-] | 2.198 |
| [N-]=[N+]=NCC[O] | [N-]=[N+]=NCC[O-] | 2.323 |